# Enthalpies of isomers, calculated (gas phase, 298.15 K, machine-learned potential, ±1 kJ/mol)

## C9H16NO2P

| isomer | ΔH relative to the lowest isomer listed (kJ/mol) |
| --- | --- |
| C=C[C@H](N/C=C/P(C)C)OC(C)=O | 4.1 |
| C=C[C@H](N/C=C\P(C)C)OC(C)=O | 0.0 |

## C10H12O3

| isomer | ΔH relative to the lowest isomer listed (kJ/mol) |
| --- | --- |
| C=C(CO/C=C\OC)c1ccco1 | 0.0 |
| C=C(CO/C=C/OC)c1ccco1 | 0.6 |

## C5H7NO4

| isomer | ΔH relative to the lowest isomer listed (kJ/mol) |
| --- | --- |
| CC(=O)N/C=C\C(=O)OO | 0.0 |
| CC(=O)N/C=C/C(=O)OO | 18.8 |

## C16H20F2O2

| isomer | ΔH relative to the lowest isomer listed (kJ/mol) |
| --- | --- |
| FC(F)O[C@H](c1ccccc1)[C@]12CCCC[C@H]1CCO2 | 0.0 |
| FC(F)O[C@H](c1ccccc1)[C@]12CCCC[C@@H]1CCO2 | 28.1 |
| FC(F)O[C@H](c1ccccc1)[C@@]12CCCC[C@H]1CCO2 | 22.1 |
| FC(F)O[C@H](c1ccccc1)[C@@]12CCCC[C@@H]1CCO2 | 4.3 |